**Geometry, calculated (isolated molecules, Å, at the energy minimum)**

20
C8H7ClN2OS
C -1.9559 1.0455 1.8432
S 1.1005 -0.5456 -2.2176
C -1.1666 -0.6140 0.6565
H -0.3307 -2.4883 1.2232
H -3.3876 1.7813 0.3871
C -0.2272 -1.7446 0.4346
H 2.1202 1.2402 -3.5642
H -0.4785 -2.2308 -0.5073
H -2.3856 -0.2942 -1.1102
C -2.6262 1.0761 0.6676
N 2.6946 1.3556 -1.5486
Cl 3.0830 1.0901 1.0871
H -1.9919 1.6501 2.7299
C 2.3984 0.6452 -0.4229
N 1.1839 -1.3504 0.4035
C 1.5586 -0.4245 -0.5582
C -2.1058 -0.0081 -0.1116
C 2.0701 0.8426 -2.5638
H 1.5082 -1.0467 1.3126
O -1.0615 0.0203 1.8592

Structure: Clc1ncsc1NCc1ccco1

31
C14H10ClN3OS2
N -1.0971 0.0175 2.6110
H -3.1500 0.6655 -1.9210
H -1.8504 1.5736 0.0865
C 0.0427 0.8582 -0.5598
C -0.7934 -1.5943 1.2038
H -1.3483 -3.5752 0.5309
O 0.3727 -1.4823 1.9037
H 0.6165 -1.7141 -2.6015
H 3.8164 0.0292 0.2176
S 2.8423 2.7047 1.4493
N 1.4333 3.5837 1.5060
C 2.1848 1.4359 0.4929
S -1.4146 -0.6065 -2.8703
C 0.8411 1.7289 0.2199
Cl 1.3009 0.0603 3.7807
H -0.8436 -3.3720 -1.7473
C -2.2528 0.2133 -1.5025
H 2.4197 -1.5043 -1.1098
C 0.4885 2.9733 0.8388
C 1.9938 -0.5841 -0.7295
N -1.6876 -0.7507 1.5981
C -0.9321 -2.6389 0.1820
H -1.3420 2.1557 -1.4948
C 0.0919 -0.4561 2.7326
C -0.0872 -1.3307 -1.8599
H -0.4893 3.4320 0.7974
C -1.3786 1.2721 -0.8521
C 0.6377 -0.3040 -1.0240
H -2.5628 -0.5366 -0.7765
C -0.6342 -2.5165 -1.1162
C 2.7816 0.2625 0.0141

Structure: Clc1nnc(/C=C\[C@H]2SCCc3c2ccc2sncc32)o1

21
C8H6ClN3OS2
S 2.3909 1.5111 0.0394
C 0.6087 -1.7750 1.5510
S -0.1192 2.4506 -1.4511
H 1.6186 -0.0547 2.3699
C -1.2222 1.2529 -0.8513
C 0.2057 -2.3838 0.3678
C 1.3079 -0.5809 1.4785
N -1.5175 0.9293 0.3631
C 0.9429 2.5948 0.0132
O -1.8762 0.5068 -1.7816
H 0.3575 -2.2180 2.5032
C -2.5987 -0.3223 -0.9903
N -2.4329 -0.1328 0.2684
H 1.3941 -0.3744 -1.8936
C 1.1719 -0.7599 -0.9063
C 1.5861 -0.0516 0.2217
H 0.3253 2.4518 0.8955
H 1.3291 3.6117 -0.0007
N 0.4790 -1.8992 -0.8466
H -0.3671 -3.3013 0.3933
Cl -3.5840 -1.4550 -1.7435

Structure: Clc1nnc(SCSc2cccnc2)o1

24
C11H7ClN4O
C -0.9469 3.4805 2.2686
C 0.2485 0.3795 -0.4981
C -0.0379 2.6130 0.2798
H 1.2205 0.0118 -2.3298
N -0.7306 4.7366 1.9094
C -0.1314 -1.6272 0.0530
H -1.4085 3.3567 3.2380
N -0.2971 -0.3016 0.4602
H -0.5228 -4.9314 0.5294
H -1.0375 -2.7673 1.6387
O 0.3766 1.7099 -0.6494
H 1.3500 -2.9112 -2.7674
C 0.5343 -1.6833 -1.1814
C -0.5236 -2.8005 0.6894
Cl 0.8890 4.3650 -1.5637
H -0.8208 1.3563 1.8292
C 0.1664 3.9642 -0.0547
N 0.7690 -0.3605 -1.5149
N -0.1628 4.9707 0.7217
C 0.8339 -2.8795 -1.8189
H 0.6493 -4.9981 -1.6264
C -0.2313 -4.0026 0.0609
C 0.4370 -4.0417 -1.1711
C -0.6232 2.3609 1.4976

Structure: Clc1nnccc1Oc1nc2ccccc2[nH]1

7
CHClN4
C -0.1374 -0.6621 -0.2276
N 1.1297 0.9368 -0.7955
N 0.7655 -0.3386 -1.1142
N -0.3308 0.3672 0.6084
H -0.9443 0.4545 1.3991
Cl -0.9650 -2.1270 -0.1017
N 0.4822 1.3691 0.2314

Structure: Clc1nnn[nH]1

10
C3ClN5O
N 1.1166 1.5324 1.0132
N 0.3627 0.6891 1.6896
N -1.0170 -1.3823 -0.7913
O -1.0838 -1.1542 1.4293
C -0.2102 -0.3211 -0.4144
C 0.5985 0.6014 -1.0503
C -0.2799 -0.2161 0.9574
N -1.5324 -1.8845 0.2203
N 1.2412 1.5023 -0.3182
Cl 0.8043 0.6331 -2.7356

Structure: Clc1nnnc2onnc12